# Computed conformers (gas phase, atoms numbered as in the SMILES, hydrogens last, from a machine-learned potential, ±0.4 kJ/mol)

## C#CCCC(=O)O[C@@H](C)CC(C)(C)C

conformer: shape | energy above the lowest (kJ/mol)
- 1: C2-C3-C4-C5 -179°; C3-C4-C5-O6 4°; C4-C5-O7-C8 180°; C5-O7-C8-C9 88°; O7-C8-C10-C11 82° | 0.0
- 2: C2-C3-C4-C5 -180°; C3-C4-C5-O6 0°; C4-C5-O7-C8 179°; C5-O7-C8-C9 158°; O7-C8-C10-C11 150° | 5.1
- 3: C2-C3-C4-C5 178°; C3-C4-C5-O6 -122°; C4-C5-O7-C8 -180°; C5-O7-C8-C9 84°; O7-C8-C10-C11 63° | 6.2
- 4: C2-C3-C4-C5 -179°; C3-C4-C5-O6 1°; C4-C5-O7-C8 -179°; C5-O7-C8-C9 82°; O7-C8-C10-C11 142° | 6.4
- 5: C2-C3-C4-C5 180°; C3-C4-C5-O6 -2°; C4-C5-O7-C8 179°; C5-O7-C8-C9 152°; O7-C8-C10-C11 174° | 7.6

## C#CCCC(=O)O[C@@H](C)CCl

- 1: C2-C3-C4-C5 -180°; C3-C4-C5-O6 1°; C4-C5-O7-C8 179°; C5-O7-C8-C9 160°; O7-C8-C10-Cl11 -61° | 0.0
- 2: C2-C3-C4-C5 -179°; C3-C4-C5-O6 2°; C4-C5-O7-C8 -178°; C5-O7-C8-C9 156°; O7-C8-C10-Cl11 176° | 0.3
- 3: C2-C3-C4-C5 61°; C3-C4-C5-O6 52°; C4-C5-O7-C8 177°; C5-O7-C8-C9 158°; O7-C8-C10-Cl11 -64° | 1.1
- 4: C2-C3-C4-C5 -56°; C3-C4-C5-O6 133°; C4-C5-O7-C8 177°; C5-O7-C8-C9 157°; O7-C8-C10-Cl11 176° | 1.7
- 5: C2-C3-C4-C5 -69°; C3-C4-C5-O6 -36°; C4-C5-O7-C8 178°; C5-O7-C8-C9 158°; O7-C8-C10-Cl11 -61° | 1.8

## C#CCCC(=O)O[C@@H](C)CS

- 1: C2-C3-C4-C5 -60°; C3-C4-C5-O6 145°; C4-C5-O7-C8 -179°; C5-O7-C8-C9 83°; O7-C8-C10-S11 68° | 0.0
- 2: C2-C3-C4-C5 66°; C3-C4-C5-O6 59°; C4-C5-O7-C8 179°; C5-O7-C8-C9 88°; O7-C8-C10-S11 67° | 0.6
- 3: C2-C3-C4-C5 -68°; C3-C4-C5-O6 -33°; C4-C5-O7-C8 178°; C5-O7-C8-C9 82°; O7-C8-C10-S11 65° | 1.2
- 4: C2-C3-C4-C5 -180°; C3-C4-C5-O6 -2°; C4-C5-O7-C8 -180°; C5-O7-C8-C9 157°; O7-C8-C10-S11 175° | 2.0
- 5: C2-C3-C4-C5 180°; C3-C4-C5-O6 -1°; C4-C5-O7-C8 179°; C5-O7-C8-C9 161°; O7-C8-C10-S11 -58° | 4.3

## C#CCCC(=O)O[C@@H](C)Cc1ccc(OC)cc1

- 1: C2-C3-C4-C5 178°; C3-C4-C5-O6 21°; C4-C5-O7-C8 170°; C5-O7-C8-C9 140°; O7-C8-C10-C11 55° | 0.0
- 2: C2-C3-C4-C5 -178°; C3-C4-C5-O6 8°; C4-C5-O7-C8 -180°; C5-O7-C8-C9 157°; O7-C8-C10-C11 172° | 0.9
- 3: C2-C3-C4-C5 69°; C3-C4-C5-O6 28°; C4-C5-O7-C8 179°; C5-O7-C8-C9 160°; O7-C8-C10-C11 -58° | 1.4
- 4: C2-C3-C4-C5 178°; C3-C4-C5-O6 -3°; C4-C5-O7-C8 176°; C5-O7-C8-C9 85°; O7-C8-C10-C11 62° | 1.8
- 5: C2-C3-C4-C5 -58°; C3-C4-C5-O6 139°; C4-C5-O7-C8 178°; C5-O7-C8-C9 158°; O7-C8-C10-C11 170° | 3.4